Geometry and vibrations of COC(=O)[C@]12C[C@]1(NC(=O)N1CCC[C@H]1CCO)CCCCS2, C16H26N2O4S, computed (gas phase, Å, at the energy minimum)

Vibrational wavenumbers, cm⁻¹: 21, 29, 53, 62, 81, 88, 102, 128, 131, 146, 158, 166, 170, 190, 197, 230, 234, 249, 259, 274, 302, 311, 332, 363, 370, 394, 418, 428, 449, 464, 479, 518, 529, 553, 558, 608, 618, 627, 663, 716, 743, 763, 779, 782, 790, 817, 859, 864, 878, 887, 897, 912, 915, 930, 942, 951, 966, 999, 1002, 1008, 1021, 1051, 1055, 1075, 1082, 1089, 1094, 1112, 1125, 1140, 1150, 1165, 1185, 1190, 1212, 1218, 1221, 1227, 1244, 1247, 1266, 1280, 1286, 1289, 1306, 1321, 1323, 1331, 1345, 1356, 1368, 1372, 1378, 1391, 1396, 1403, 1415, 1422, 1458, 1470, 1474, 1476, 1477, 1487, 1494, 1496, 1497, 1506, 1507, 1510, 1511, 1522, 1539, 1702, 1761, 2997, 3008, 3020, 3030, 3043, 3051, 3054, 3061, 3064, 3070, 3075, 3078, 3083, 3084, 3098, 3100, 3109, 3117, 3127, 3144, 3146, 3152, 3180, 3255, 3535, 3680
Zero-point energy: 264.1 kcal/mol
Entropy at 298.15 K (vibrations below 60 cm^-1 counted as 60): 654.4 J/(mol K)
Rotational constants (GHz): 0.507, 0.138, 0.126

49
COC(=O)[C@]12C[C@]1(NC(=O)N1CCC[C@H]1CCO)CCCCS2
H -3.0909 -1.4933 -5.8451
C -2.6303 -2.1178 -5.0885
C -1.2201 -1.8200 -3.2652
H -1.9814 -2.8614 -5.5430
H 1.9234 2.1185 -0.2376
H 0.4719 0.0357 5.2616
C 1.5256 2.2288 0.7774
C 1.8702 0.9626 3.9299
H 1.3829 -1.6334 3.2297
N 1.4926 0.9381 1.4631
C 0.8354 -0.1070 4.2441
H 4.1511 1.7129 1.4691
H -0.0220 -0.0031 3.5707
H 1.4074 1.9482 4.0413
H -3.3848 -2.6235 -4.4910
C -0.3792 -0.8692 -2.4536
H 2.9857 3.8242 1.0499
C -0.2776 -1.1271 -0.9364
N 0.1578 0.0304 -0.1859
C 0.7880 -1.6472 -1.8286
C -2.0054 1.2308 -1.9127
H 1.7441 -1.1549 -1.7365
C 3.4189 2.0133 2.2199
C -2.9321 0.0774 -1.4801
C 0.9404 -0.1829 0.9241
H 2.9947 -0.1194 2.4593
H -3.8893 0.5661 -1.2800
S -0.4869 0.8435 -2.8951
H -3.1223 -0.5889 -2.3208
C -2.5883 -0.7192 -0.2048
H 2.6787 0.8909 4.6611
H 1.9212 3.5608 2.4284
H 0.3436 0.8518 -0.7436
C 2.4748 3.0622 1.6336
H 0.7986 -2.6863 -2.1188
C 2.4895 0.8418 2.5402
H -1.7943 -2.6325 -0.8868
H -1.2131 -2.1281 0.6967
H -3.5018 -1.2224 0.1173
O -1.8657 -1.2222 -4.2729
O 1.3708 -1.4097 4.1715
H -2.5656 1.9056 -2.5583
O -1.2784 -3.0114 -3.0717
H -2.3355 -0.0065 0.5822
H 3.9545 2.3647 3.0993
H -1.6999 1.7914 -1.0291
C -1.4749 -1.7756 -0.3003
H 0.5292 2.6674 0.7076
O 1.0887 -1.3044 1.4082